Calculated forces (±0.009 eV/Å), one bond to hydrogen stretched or pressed. Atoms in the order of the SMILES, hydrogens last

| molecule | bond | relaxed length (Å) | length (Å) | force on H, away from its neighbour (eV/Å) | energy above the relaxed shape (eV) |
| --- | --- | --- | --- | --- | --- |
| NCP(=O)(O)O | N1–H8 | 1.010 | 0.930 | 4.595 | 0.168 |
| FC(F)/C=C/COc1ccccc1 | C2–H14 | 1.089 | 0.958 | 6.434 | 0.370 |